**Electron affinities of radicals (calculated, gas phase, 298.15 K, machine-learned potential, ±0.5 kcal/mol)**

| radical | anion | electron affinity (kcal/mol) |
| --- | --- | --- |
| C=CC[N]C(=O)NCCc1ccccc1 | C=CC[N-]C(=O)NCCc1ccccc1 | 60.8 |
| C=CCNC(=O)[N]CCc1ccccc1 | C=CCNC(=O)[N-]CCc1ccccc1 | 61.1 |
| C=CC[N]C(=O)NCNC(C)=O | C=CC[N-]C(=O)NCNC(C)=O | 68.8 |
| C=CCNC(=O)[N]CNC(C)=O | C=CCNC(=O)[N-]CNC(C)=O | 67.3 |
| C=CCNC(=O)NC[N]C(C)=O | C=CCNC(=O)NC[N-]C(C)=O | 78.3 |
| [CH2]C(=O)NCNC(=O)NCC=C | C=CCNC(=O)NCNC([CH2-])=O | 43.7 |